Calculated enthalpies of isomers (gas phase, 298.15 K):

C5H6FNO3 (±0.009 eV):

isomer: ΔH relative to the lowest isomer listed (eV)
O=C[C@H](/C=C/[N+](=O)[O-])CF: 0.014
O=C[C@H](/C=C\[N+](=O)[O-])CF: 0.000

C14H23NO2S (±0.012 eV):

O/N=C/[C@]12CCCS[C@H]1C[C@@H]1OCCC[C@H]1CC2: 0.133
O/N=C/[C@]12CCCS[C@@H]1C[C@@H]1OCCC[C@H]1CC2: 0.034
O/N=C/[C@]12CCCS[C@@H]1C[C@H]1OCCC[C@H]1CC2: 0.008
O/N=C/[C@]12CCCS[C@@H]1C[C@H]1OCCC[C@@H]1CC2: 0.000

C9H9N3O3 (±0.03 eV):

C=Cc1cc2nc(O)[nH]c2c(NO)c1O: 2.010
NC(=O)c1cc(C2CC2)nc(C(=O)O)n1: 0.000